## Computed conformers of CC(F)(F)[C@]12CC[C@H](C(N)=O)C[C@@H]1CCSC2 (isolated molecules, atoms numbered as in the SMILES, hydrogens last, ±0.1 kcal/mol)

conformer,shape,relative energy (kcal/mol)
1,C1-C2-C5-C6 -77°; C7-C8-C9-N10 -66°; C8-C9-N10-H26 -179°; C2 on C5 axial; C17 on C5 equatorial; C9 on C8 equatorial; C14 on C13 equatorial; C2 on C5 axial; C6 on C5 equatorial; C12 on C13 equatorial,0.00
2,C1-C2-C5-C6 -77°; C7-C8-C9-N10 86°; C8-C9-N10-H26 -8°; C2 on C5 axial; C17 on C5 equatorial; C9 on C8 equatorial; C14 on C13 equatorial; C2 on C5 axial; C6 on C5 equatorial; C12 on C13 equatorial,0.64
3,C1-C2-C5-C6 -77°; C7-C8-C9-N10 -175°; C8-C9-N10-H26 174°; C2 on C5 axial; C17 on C5 equatorial; C9 on C8 equatorial; C14 on C13 equatorial; C2 on C5 axial; C6 on C5 equatorial; C12 on C13 equatorial,0.91
4,C1-C2-C5-C6 167°; C7-C8-C9-N10 85°; C8-C9-N10-H26 -6°; C2 on C5 axial; C17 on C5 equatorial; C9 on C8 equatorial; C14 on C13 equatorial; C2 on C5 axial; C6 on C5 equatorial; C12 on C13 equatorial,0.97
5,C1-C2-C5-C6 -48°; C7-C8-C9-N10 155°; C8-C9-N10-H26 170°,2.59